Conformers (computed, isolated molecules, atoms numbered as in the SMILES, hydrogens last, ±0.1 kcal/mol)

C#CC[C@H](O)/C=C/C(=O)CC=C

conformer	shape	ΔE (kcal/mol)
1	C2-C3-C4-O5 -58°; C3-C4-O5-H17 54°; C3-C4-C6-C7 121°; C6-C7-C8-O9 2°; C7-C8-C10-C11 176°	0.00
2	C2-C3-C4-O5 -58°; C3-C4-O5-H17 54°; C3-C4-C6-C7 122°; C6-C7-C8-O9 1°; C7-C8-C10-C11 -172°	0.02
3	C2-C3-C4-O5 -59°; C3-C4-O5-H17 53°; C3-C4-C6-C7 120°; C6-C7-C8-O9 -180°; C7-C8-C10-C11 177°	0.78
4	C2-C3-C4-O5 -59°; C3-C4-O5-H17 54°; C3-C4-C6-C7 119°; C6-C7-C8-O9 177°; C7-C8-C10-C11 -176°	0.78
5	C2-C3-C4-O5 57°; C3-C4-O5-H17 -57°; C3-C4-C6-C7 -5°; C6-C7-C8-O9 -177°; C7-C8-C10-C11 176°	1.67

O=C(O)NC(=O)Nc1ccc(F)cc1

conformer	shape	ΔE (kcal/mol)
1	O1-C2-O3-H15 0°; O1-C2-N4-C5 -1°; C2-N4-C5-O6 -179°; N4-C5-N7-C8 180°; C5-N7-C8-C9 -1°; hydrogen bond N7-H···O1 1.88 Å	0.00
2	O1-C2-O3-H15 179°; O1-C2-N4-C5 -179°; C2-N4-C5-O6 0°; N4-C5-N7-C8 0°; C5-N7-C8-C9 64°; hydrogen bond O3-H···O6 1.67 Å	3.45
3	O1-C2-O3-H15 -180°; O1-C2-N4-C5 179°; C2-N4-C5-O6 1°; N4-C5-N7-C8 179°; C5-N7-C8-C9 -1°; hydrogen bond O3-H···O6 1.68 Å	4.20
4	O1-C2-O3-H15 0°; O1-C2-N4-C5 -179°; C2-N4-C5-O6 179°; N4-C5-N7-C8 -180°; C5-N7-C8-C9 0°	5.00

CS/C=C\[C@H](O)C(C)(C)C

conformer	shape	ΔE (kcal/mol)
1	C1-S2-C3-C4 154°; C3-C4-C5-O6 -133°; C4-C5-O6-H17 54°; C4-C5-C7-C8 59°	0.00
2	C1-S2-C3-C4 151°; C3-C4-C5-O6 -136°; C4-C5-O6-H17 171°; C4-C5-C7-C8 56°	0.97

COC(=O)C[C@H](C#CC(C)=O)S(=O)(=O)CNc1nccnc1F

conformer	shape	ΔE (kcal/mol)
1	C1-O2-C3-O4 -1°; O2-C3-C5-C6 160°; C3-C5-C6-C7 -71°; C5-C6-S12-O13 68°; C6-S12-C15-N16 66°	0.00
2	C1-O2-C3-O4 -2°; O2-C3-C5-C6 -157°; C3-C5-C6-C7 -160°; C5-C6-S12-O13 104°; C6-S12-C15-N16 73°	0.08
3	C1-O2-C3-O4 -1°; O2-C3-C5-C6 163°; C3-C5-C6-C7 -74°; C5-C6-S12-O13 -38°; C6-S12-C15-N16 -72°	0.29
4	C1-O2-C3-O4 2°; O2-C3-C5-C6 174°; C3-C5-C6-C7 61°; C5-C6-S12-O13 -147°; C6-S12-C15-N16 -97°; hydrogen bond N16-H···O4 1.98 Å	0.54
5	C1-O2-C3-O4 -1°; O2-C3-C5-C6 166°; C3-C5-C6-C7 -71°; C5-C6-S12-O13 -49°; C6-S12-C15-N16 150°	2.80

COc1c(N)cccc1S

conformer	shape	ΔE (kcal/mol)
1	C1-O2-C3-C4 -90°; C3-C4-N5-H14 -157°; C8-C9-S10-H19 -165°	0.00
2	C1-O2-C3-C4 -88°; C3-C4-N5-H14 -157°; C8-C9-S10-H19 8°	0.70
3	C1-O2-C3-C4 -96°; C3-C4-N5-H14 15°; C8-C9-S10-H19 -161°	1.26

C[C@H]1CCSC[C@]1(C/C(=N/O)c1c[nH]nn1)[N+](=O)[O-]

conformer	shape	ΔE (kcal/mol)
1	C6-C7-C8-C9 -59°; C7-C8-C9-N10 -3°; C9-N10-O11-H32 178°; C8-C9-C12-C13 178°; C6-C7-N17-O18 148°; C1 on C2 equatorial; C8 on C7 axial; N17 on C7 equatorial	0.00
2	C6-C7-C8-C9 178°; C7-C8-C9-N10 -97°; C9-N10-O11-H32 -1°; C8-C9-C12-C13 4°; C6-C7-N17-O18 -142°; C1 on C2 axial; C8 on C7 equatorial; N17 on C7 axial; hydrogen bond O11-H···N16 1.76 Å	1.62
3	C6-C7-C8-C9 175°; C7-C8-C9-N10 43°; C9-N10-O11-H32 179°; C8-C9-C12-C13 -174°; C6-C7-N17-O18 -124°; C1 on C2 axial; C8 on C7 equatorial; N17 on C7 axial	1.99
4	C6-C7-C8-C9 -176°; C7-C8-C9-N10 63°; C9-N10-O11-H32 179°; C8-C9-C12-C13 -174°; C6-C7-N17-O18 -109°; C1 on C2 equatorial; C8 on C7 axial; N17 on C7 equatorial	2.21
5	C6-C7-C8-C9 -63°; C7-C8-C9-N10 65°; C9-N10-O11-H32 -5°; C8-C9-C12-C13 11°; C6-C7-N17-O18 143°; C1 on C2 equatorial; C8 on C7 axial; N17 on C7 equatorial; hydrogen bond O11-H···N16 1.77 Å	3.70